Computed conformers (isolated molecules, atoms numbered as in the SMILES, hydrogens last, ±0.4 kJ/mol)

CC(C)/C=C/C[N+](=O)[O-]

conformer,shape,relative energy (kJ/mol)
1,C1-C2-C4-C5 -119°; C4-C5-C6-N7 -116°; C5-C6-N7-O8 -68°,0.00
2,C1-C2-C4-C5 2°; C4-C5-C6-N7 -115°; C5-C6-N7-O8 110°,0.78
3,C1-C2-C4-C5 -119°; C4-C5-C6-N7 0°; C5-C6-N7-O8 90°,5.20

NC(=O)C/N=C/CCc1ccccc1

conformer,shape,relative energy (kJ/mol)
1,H15-N1-C2-O3 -179°; N1-C2-C4-N5 7°; C2-C4-N5-C6 122°; N5-C6-C7-C8 4°; C6-C7-C8-C9 65°,0.00
2,H15-N1-C2-O3 171°; N1-C2-C4-N5 13°; C2-C4-N5-C6 122°; N5-C6-C7-C8 107°; C6-C7-C8-C9 -60°,1.21
3,H15-N1-C2-O3 -176°; N1-C2-C4-N5 13°; C2-C4-N5-C6 129°; N5-C6-C7-C8 98°; C6-C7-C8-C9 59°,6.99

O[C@@H](Cc1ncncn1)S[C@@]12CCCCC[C@H]1CCCCN2

conformer,shape,relative energy (kJ/mol)
1,H23-O1-C2-C3 -74°; O1-C2-C3-C4 -173°; C2-C3-C4-N5 59°; O1-C2-S10-C11 70°; C2-S10-C11-C12 58°,0.00
2,H23-O1-C2-C3 -67°; O1-C2-C3-C4 -52°; C2-C3-C4-N5 110°; O1-C2-S10-C11 74°; C2-S10-C11-C12 60°,3.47
3,H23-O1-C2-C3 61°; O1-C2-C3-C4 -63°; C2-C3-C4-N5 -166°; O1-C2-S10-C11 77°; C2-S10-C11-C12 60°; hydrogen bond O1-H···N9 2.04 Å,5.25
4,H23-O1-C2-C3 -52°; O1-C2-C3-C4 74°; C2-C3-C4-N5 -47°; O1-C2-S10-C11 128°; C2-S10-C11-C12 77°; hydrogen bond O1-H···N5 2.08 Å,5.58
5,H23-O1-C2-C3 -174°; O1-C2-C3-C4 -60°; C2-C3-C4-N5 -54°; O1-C2-S10-C11 75°; C2-S10-C11-C12 80°; hydrogen bond O1-H···N22 1.95 Å,8.03

O/N=C/[C@@H]1C[C@]2(NO)NCC[C@H]2C[C@H]1CNc1nncs1

conformer,shape,relative energy (kJ/mol)
1,H22-O1-N2-C3 -179°; N2-C3-C4-C5 -119°; C5-C6-N7-O8 -73°; C6-N7-O8-H28 -41°; C13-C14-C15-N16 -65°; C3 on C4 equatorial; N7 on C6 axial; N9 on C6 equatorial; C11 on C12 equatorial; C15 on C14 equatorial; hydrogen bond O8-H···N9 2.07 Å,0.00
2,H22-O1-N2-C3 180°; N2-C3-C4-C5 113°; C5-C6-N7-O8 -73°; C6-N7-O8-H28 -41°; C13-C14-C15-N16 -136°; C3 on C4 equatorial; N7 on C6 axial; N9 on C6 equatorial; C11 on C12 equatorial; C15 on C14 equatorial; hydrogen bond O8-H···N9 2.07 Å; hydrogen bond N16-H···N2 2.05 Å,3.16
3,H22-O1-N2-C3 177°; N2-C3-C4-C5 29°; C5-C6-N7-O8 -74°; C6-N7-O8-H28 -40°; C13-C14-C15-N16 -59°; C3 on C4 equatorial; N7 on C6 axial; N9 on C6 equatorial; C11 on C12 equatorial; C15 on C14 equatorial; hydrogen bond O8-H···N9 2.06 Å,8.66
4,H22-O1-N2-C3 -180°; N2-C3-C4-C5 -112°; C5-C6-N7-O8 -58°; C6-N7-O8-H28 -66°; C13-C14-C15-N16 -65°; C3 on C4 equatorial; N7 on C6 axial; N9 on C6 equatorial; C11 on C12 equatorial; C15 on C14 equatorial,9.56
5,H22-O1-N2-C3 180°; N2-C3-C4-C5 112°; C5-C6-N7-O8 -58°; C6-N7-O8-H28 -129°; C13-C14-C15-N16 -62°; C3 on C4 equatorial; N7 on C6 axial; N9 on C6 equatorial; C11 on C12 equatorial; C15 on C14 equatorial,10.40